Interaction energies (computed, isolated molecules, molecules kept rigid in the shapes that they have in contact, zero with the same shapes far apart, from a machine-learned potential, ±0.1 kcal/mol)

FC(F)[C@@H]1CS1 and CC(N)=O (acetamide), S···H:

distance (Å)  energy (kcal/mol)
2.14          -4.7
2.34          -8.0
2.54          -8.8
2.74          -8.3
2.94          -7.4
3.24          -5.9
3.54          -4.5
4.04          -2.9
4.54          -1.9
5.54          -0.9
6.54          -0.5
8.54          -0.2

N#CCCO and Oc1ccccc1 (phenol), O···H:

distance (Å)  energy (kcal/mol)
1.51          -3.1
1.71          -7.6
1.91          -8.6
2.11          -8.1
2.31          -7.1
2.61          -5.4
2.91          -4.0
3.41          -2.4
3.91          -1.4
4.91          -0.6
5.91          -0.3
7.91          -0.1

C[N+](C)(C)C (tetramethylammonium) and CC#N (acetonitrile), C···N:

distance (Å)  energy (kcal/mol)
3.02          -12.6
3.22          -14.6
3.42          -15.1
3.62          -14.7
3.82          -14.0
4.12          -12.5
4.42          -11.0
4.92          -8.9
5.42          -7.3
6.42          -5.2
7.42          -3.9
9.42          -2.4

c1ccoc1 (furan) and C[N+](=O)[O-] (nitromethane), C···N:

distance (Å)  energy (kcal/mol)
2.88          -1.9
3.08          -4.1
3.28          -4.5
3.48          -4.3
3.68          -3.7
3.98          -2.9
4.28          -2.2
4.78          -1.4
5.28          -0.9
6.28          -0.4
7.28          -0.2
9.28          -0.1

CC=C=CCO and C=C (ethylene), O···C:

distance (Å)  energy (kcal/mol)
2.93          -1.9
3.13          -3.4
3.33          -3.7
3.53          -3.5
3.73          -3.1
4.03          -2.4
4.33          -1.9
4.83          -1.1
5.33          -0.7
6.33          -0.3
7.33          -0.1
9.33          0.0

[SiH3]C/C=C/Br and c1ccoc1 (furan), Si···C:

distance (Å)  energy (kcal/mol)
3.27          -2.0
3.47          -3.7
3.67          -4.1
3.87          -3.8
4.07          -3.4
4.37          -2.7
4.67          -2.0
5.17          -1.3
5.67          -0.8
6.67          -0.4
7.67          -0.2
9.67          -0.1